**Isomers, calculated (isolated molecules, 298.15 K)**

C8H15NO2 (±0.5 kcal/mol):

isomer                    relative enthalpy (kcal/mol)
C=CCCC(=N)OCCOC           55.4
CN(C)/C=C/[C@@H](C=O)CCO  51.7
C=C(C)C/N=C(\CCO)OC       48.9
C=CCC[C@@H](CN)OC(C)=O    26.8
CC(C)(C)C(=O)CCC(N)=O     0.0

C6H8N2O3 (±0.5 kcal/mol):

isomer                                 relative enthalpy (kcal/mol)
C=CCC[C@@](O)(C#N)[N+](=O)[O-]         112.7
C=C(C)[C@@H]1C(=O)N[C@H]1[N+](=O)[O-]  103.7
C#C[C@@H](N)C(=O)NCC(=O)O              47.3
COC(=O)c1cc(CO)[nH]n1                  38.0
CC(=O)NC[C@@](O)(C#N)C=O               31.0
CC(=O)COC(=O)NCC#N                     25.3
CC(=O)C[C@@](O)(C#N)C(N)=O             19.6
N#CC[C@@H](CC(N)=O)C(=O)O              0.0

C4H9N (±0.15 kcal/mol):

isomer    relative enthalpy (kcal/mol)
CC/C=N\C  4.0
CC/C=N/C  0.0